## Calculated bond strengths (gas phase, 298.15 K, some bonds left out, ±0.5 kcal/mol)

### N#CCCC(N)(C#N)C=O

{"bond": "C-C", "radicals_formed": "[CH2]CC#N + N#C[C](N)C=O", "bond_dissociation_enthalpy_kcal_per_mol": 60.4}
{"bond": "C-C", "radicals_formed": "N#CCC[C](N)C#N + formyl radical, [CH]=O", "bond_dissociation_enthalpy_kcal_per_mol": 63.2}
{"bond": "C-N", "radicals_formed": "N#CCC[C](C#N)C=O + amino radical, [NH2]", "bond_dissociation_enthalpy_kcal_per_mol": 72.0}
{"bond": "C-C", "radicals_formed": "[CH2]C#N + [CH2]C(N)(C#N)C=O", "bond_dissociation_enthalpy_kcal_per_mol": 83.2}
{"bond": "C-C", "radicals_formed": "N#CCC[C](N)C=O + [C]#N", "bond_dissociation_enthalpy_kcal_per_mol": 89.8}
{"bond": "C-H", "radicals_formed": "N#CCCC(N)([C]=O)C#N + hydrogen atom, [H]", "bond_dissociation_enthalpy_kcal_per_mol": 90.9}
{"bond": "C-H", "radicals_formed": "N#C[CH]CC(N)(C#N)C=O + hydrogen atom, [H]", "bond_dissociation_enthalpy_kcal_per_mol": 93.9}
{"bond": "C-H", "radicals_formed": "N#CC[CH]C(N)(C#N)C=O + hydrogen atom, [H]", "bond_dissociation_enthalpy_kcal_per_mol": 101.2}
{"bond": "N-H", "radicals_formed": "N#CCCC([NH])(C#N)C=O + hydrogen atom, [H]", "bond_dissociation_enthalpy_kcal_per_mol": 103.9}
{"bond": "C-C", "radicals_formed": "[C]#N + [CH2]CC(N)(C#N)C=O", "bond_dissociation_enthalpy_kcal_per_mol": 120.0}

### NC(=O)c1ccccc1C(F)F

{"bond": "C-H", "radicals_formed": "NC(=O)c1ccccc1[C](F)F + hydrogen atom, [H]", "bond_dissociation_enthalpy_kcal_per_mol": 97.1}
{"bond": "C-N", "radicals_formed": "amino radical, [NH2] + O=[C]c1ccccc1C(F)F", "bond_dissociation_enthalpy_kcal_per_mol": 99.0}
{"bond": "C-C", "radicals_formed": "N[C]=O + FC(F)c1[c]cccc1", "bond_dissociation_enthalpy_kcal_per_mol": 99.8}
{"bond": "C-C", "radicals_formed": "NC(=O)c1[c]cccc1 + F[CH]F", "bond_dissociation_enthalpy_kcal_per_mol": 102.8}
{"bond": "C-F", "radicals_formed": "NC(=O)c1ccccc1[CH]F + fluorine atom, [F]", "bond_dissociation_enthalpy_kcal_per_mol": 107.2}
{"bond": "N-H", "radicals_formed": "[NH]C(=O)c1ccccc1C(F)F + hydrogen atom, [H]", "bond_dissociation_enthalpy_kcal_per_mol": 111.7}
{"bond": "C-H", "radicals_formed": "NC(=O)c1[c]cccc1C(F)F + hydrogen atom, [H]", "bond_dissociation_enthalpy_kcal_per_mol": 112.2}
{"bond": "C-H", "radicals_formed": "NC(=O)c1c[c]ccc1C(F)F + hydrogen atom, [H]", "bond_dissociation_enthalpy_kcal_per_mol": 113.1}
{"bond": "C-H", "radicals_formed": "NC(=O)c1cc[c]cc1C(F)F + hydrogen atom, [H]", "bond_dissociation_enthalpy_kcal_per_mol": 113.2}
{"bond": "C-H", "radicals_formed": "NC(=O)c1ccc[c]c1C(F)F + hydrogen atom, [H]", "bond_dissociation_enthalpy_kcal_per_mol": 114.1}

### COC(=O)c1cccc(F)c1

{"bond": "C-O", "radicals_formed": "methyl radical, [CH3] + [O]C(=O)c1cccc(F)c1", "bond_dissociation_enthalpy_kcal_per_mol": 88.2}
{"bond": "C-H", "radicals_formed": "[CH2]OC(=O)c1cccc(F)c1 + hydrogen atom, [H]", "bond_dissociation_enthalpy_kcal_per_mol": 99.3}
{"bond": "C-O", "radicals_formed": "methoxy radical, C[O] + O=[C]c1cccc(F)c1", "bond_dissociation_enthalpy_kcal_per_mol": 100.9}
{"bond": "C-C", "radicals_formed": "CO[C]=O + Fc1c[c]ccc1", "bond_dissociation_enthalpy_kcal_per_mol": 107.5}
{"bond": "C-H", "radicals_formed": "COC(=O)c1c[c]cc(F)c1 + hydrogen atom, [H]", "bond_dissociation_enthalpy_kcal_per_mol": 113.3}
{"bond": "C-H", "radicals_formed": "COC(=O)c1[c]ccc(F)c1 + hydrogen atom, [H]", "bond_dissociation_enthalpy_kcal_per_mol": 114.7}
{"bond": "C-H", "radicals_formed": "COC(=O)c1cc[c]c(F)c1 + hydrogen atom, [H]", "bond_dissociation_enthalpy_kcal_per_mol": 115.3}
{"bond": "C-H", "radicals_formed": "COC(=O)c1[c]c(F)ccc1 + hydrogen atom, [H]", "bond_dissociation_enthalpy_kcal_per_mol": 116.3}
{"bond": "C-F", "radicals_formed": "COC(=O)c1c[c]ccc1 + fluorine atom, [F]", "bond_dissociation_enthalpy_kcal_per_mol": 126.3}

### CC(=O)CC(O)CC(N)=O

{"bond": "C-C", "radicals_formed": "[CH2]C(C)=O + NC(=O)C[CH]O", "bond_dissociation_enthalpy_kcal_per_mol": 82.2}
{"bond": "C-C", "radicals_formed": "CC(=O)C[CH]O + [CH2]C(N)=O", "bond_dissociation_enthalpy_kcal_per_mol": 85.6}
{"bond": "C-C", "radicals_formed": "methyl radical, [CH3] + NC(=O)CC(O)C[C]=O", "bond_dissociation_enthalpy_kcal_per_mol": 86.0}
{"bond": "C-C", "radicals_formed": "acetyl radical, C[C]=O + [CH2]C(O)CC(N)=O", "bond_dissociation_enthalpy_kcal_per_mol": 86.3}
{"bond": "C-C", "radicals_formed": "[CH2]C(O)CC(C)=O + N[C]=O", "bond_dissociation_enthalpy_kcal_per_mol": 90.6}
{"bond": "C-H", "radicals_formed": "CC(=O)C[C](O)CC(N)=O + hydrogen atom, [H]", "bond_dissociation_enthalpy_kcal_per_mol": 93.2}
{"bond": "C-H", "radicals_formed": "CC(=O)[CH]C(O)CC(N)=O + hydrogen atom, [H]", "bond_dissociation_enthalpy_kcal_per_mol": 94.0}
{"bond": "C-H", "radicals_formed": "[CH2]C(=O)CC(O)CC(N)=O + hydrogen atom, [H]", "bond_dissociation_enthalpy_kcal_per_mol": 96.5}
{"bond": "C-H", "radicals_formed": "CC(=O)CC(O)[CH]C(N)=O + hydrogen atom, [H]", "bond_dissociation_enthalpy_kcal_per_mol": 97.5}
{"bond": "C-O", "radicals_formed": "CC(=O)C[CH]CC(N)=O + hydroxyl radical, [OH]", "bond_dissociation_enthalpy_kcal_per_mol": 97.7}
{"bond": "C-N", "radicals_formed": "CC(=O)CC(O)C[C]=O + amino radical, [NH2]", "bond_dissociation_enthalpy_kcal_per_mol": 100.9}
{"bond": "O-H", "radicals_formed": "CC(=O)CC([O])CC(N)=O + hydrogen atom, [H]", "bond_dissociation_enthalpy_kcal_per_mol": 108.7}
{"bond": "N-H", "radicals_formed": "CC(=O)CC(O)CC([NH])=O + hydrogen atom, [H]", "bond_dissociation_enthalpy_kcal_per_mol": 113.6}

### O=C1OC(CO)CC1C(F)(F)F

{"bond": "C-C", "radicals_formed": "O=C1O[CH]CC1C(F)(F)F + [CH2]O", "bond_dissociation_enthalpy_kcal_per_mol": 88.1}
{"bond": "C-C", "radicals_formed": "O=C1[CH]CC(CO)O1 + F[C](F)F", "bond_dissociation_enthalpy_kcal_per_mol": 91.1}
{"bond": "C-H", "radicals_formed": "O=C1OC([CH]O)CC1C(F)(F)F + hydrogen atom, [H]", "bond_dissociation_enthalpy_kcal_per_mol": 96.0}
{"bond": "C-O", "radicals_formed": "[CH2]C1CC(C(F)(F)F)C(=O)O1 + hydroxyl radical, [OH]", "bond_dissociation_enthalpy_kcal_per_mol": 96.5}
{"bond": "C-H", "radicals_formed": "O=C1OC(CO)C[C]1C(F)(F)F + hydrogen atom, [H]", "bond_dissociation_enthalpy_kcal_per_mol": 97.1}
{"bond": "C-H", "radicals_formed": "O=C1O[C](CO)CC1C(F)(F)F + hydrogen atom, [H]", "bond_dissociation_enthalpy_kcal_per_mol": 97.7}
{"bond": "C-H", "radicals_formed": "O=C1OC(CO)[CH]C1C(F)(F)F + hydrogen atom, [H]", "bond_dissociation_enthalpy_kcal_per_mol": 100.3}
{"bond": "O-H", "radicals_formed": "[O]CC1CC(C(F)(F)F)C(=O)O1 + hydrogen atom, [H]", "bond_dissociation_enthalpy_kcal_per_mol": 107.1}
{"bond": "C-F", "radicals_formed": "O=C1OC(CO)CC1[C](F)F + fluorine atom, [F]", "bond_dissociation_enthalpy_kcal_per_mol": 126.5}

### CC(=O)CC(=O)NCc1ccc(C#N)cc1

{"bond": "C-C", "radicals_formed": "acetyl radical, C[C]=O + [CH2]C(=O)NCc1ccc(C#N)cc1", "bond_dissociation_enthalpy_kcal_per_mol": 81.4}
{"bond": "C-C", "radicals_formed": "[CH2]C(C)=O + N#Cc1ccc(CN[C]=O)cc1", "bond_dissociation_enthalpy_kcal_per_mol": 84.2}
{"bond": "C-N", "radicals_formed": "CC(=O)CC([NH])=O + [CH2]c1ccc(C#N)cc1", "bond_dissociation_enthalpy_kcal_per_mol": 85.4}
{"bond": "C-C", "radicals_formed": "methyl radical, [CH3] + N#Cc1ccc(CNC(=O)C[C]=O)cc1", "bond_dissociation_enthalpy_kcal_per_mol": 86.6}
{"bond": "C-H", "radicals_formed": "CC(=O)[CH]C(=O)NCc1ccc(C#N)cc1 + hydrogen atom, [H]", "bond_dissociation_enthalpy_kcal_per_mol": 91.1}
{"bond": "C-H", "radicals_formed": "[CH2]C(=O)CC(=O)NCc1ccc(C#N)cc1 + hydrogen atom, [H]", "bond_dissociation_enthalpy_kcal_per_mol": 96.2}
{"bond": "C-C", "radicals_formed": "[CH2]NC(=O)CC(C)=O + N#Cc1cc[c]cc1", "bond_dissociation_enthalpy_kcal_per_mol": 96.7}
{"bond": "C-N", "radicals_formed": "CC(=O)C[C]=O + N#Cc1ccc(C[NH])cc1", "bond_dissociation_enthalpy_kcal_per_mol": 99.6}
{"bond": "N-H", "radicals_formed": "CC(=O)CC(=O)[N]Cc1ccc(C#N)cc1 + hydrogen atom, [H]", "bond_dissociation_enthalpy_kcal_per_mol": 111.4}
{"bond": "C-H", "radicals_formed": "CC(=O)CC(=O)NCc1[c]cc(C#N)cc1 + hydrogen atom, [H]", "bond_dissociation_enthalpy_kcal_per_mol": 113.1}
{"bond": "C-H", "radicals_formed": "CC(=O)CC(=O)NCc1c[c]c(C#N)cc1 + hydrogen atom, [H]", "bond_dissociation_enthalpy_kcal_per_mol": 114.3}
{"bond": "C-C", "radicals_formed": "CC(=O)CC(=O)NCc1cc[c]cc1 + [C]#N", "bond_dissociation_enthalpy_kcal_per_mol": 134.2}

### C#CCCOS(=O)(=O)O

{"bond": "C-C", "radicals_formed": "C#C[CH2] + [CH2]OS(=O)(=O)O", "bond_dissociation_enthalpy_kcal_per_mol": 80.5}
{"bond": "O-S", "radicals_formed": "C#CCC[O] + O=[S](=O)O", "bond_dissociation_enthalpy_kcal_per_mol": 84.0}
{"bond": "C-H", "radicals_formed": "C#C[CH]COS(=O)(=O)O + hydrogen atom, [H]", "bond_dissociation_enthalpy_kcal_per_mol": 90.4}
{"bond": "C-O", "radicals_formed": "C#CC[CH2] + [O]S(=O)(=O)O", "bond_dissociation_enthalpy_kcal_per_mol": 90.8}
{"bond": "O-S", "radicals_formed": "C#CCCO[S](=O)=O + hydroxyl radical, [OH]", "bond_dissociation_enthalpy_kcal_per_mol": 93.1}
{"bond": "C-H", "radicals_formed": "C#CC[CH]OS(=O)(=O)O + hydrogen atom, [H]", "bond_dissociation_enthalpy_kcal_per_mol": 100.4}
{"bond": "O-H", "radicals_formed": "C#CCCOS([O])(=O)=O + hydrogen atom, [H]", "bond_dissociation_enthalpy_kcal_per_mol": 109.3}
{"bond": "C-C", "radicals_formed": "[C]#C + [CH2]COS(=O)(=O)O", "bond_dissociation_enthalpy_kcal_per_mol": 125.3}
{"bond": "C-H", "radicals_formed": "[C]#CCCOS(=O)(=O)O + hydrogen atom, [H]", "bond_dissociation_enthalpy_kcal_per_mol": 133.6}

### CC(CCc1ncsn1)c1ccccc1

{"bond": "C-C", "radicals_formed": "methyl radical, [CH3] + [CH](CCc1ncsn1)c1ccccc1", "bond_dissociation_enthalpy_kcal_per_mol": 77.1}
{"bond": "C-C", "radicals_formed": "C[CH]c1ccccc1 + [CH2]Cc1ncsn1", "bond_dissociation_enthalpy_kcal_per_mol": 78.2}
{"bond": "C-C", "radicals_formed": "[CH2]C(C)c1ccccc1 + [CH2]c1ncsn1", "bond_dissociation_enthalpy_kcal_per_mol": 81.6}
{"bond": "C-H", "radicals_formed": "C[C](CCc1ncsn1)c1ccccc1 + hydrogen atom, [H]", "bond_dissociation_enthalpy_kcal_per_mol": 86.6}
{"bond": "C-H", "radicals_formed": "CC(C[CH]c1ncsn1)c1ccccc1 + hydrogen atom, [H]", "bond_dissociation_enthalpy_kcal_per_mol": 89.9}
{"bond": "C-H", "radicals_formed": "CC([CH]Cc1ncsn1)c1ccccc1 + hydrogen atom, [H]", "bond_dissociation_enthalpy_kcal_per_mol": 99.6}
{"bond": "C-H", "radicals_formed": "[CH2]C(CCc1ncsn1)c1ccccc1 + hydrogen atom, [H]", "bond_dissociation_enthalpy_kcal_per_mol": 101.4}
{"bond": "C-C", "radicals_formed": "C[CH]CCc1ncsn1 + phenyl radical, [c]1ccccc1", "bond_dissociation_enthalpy_kcal_per_mol": 101.9}
{"bond": "C-C", "radicals_formed": "[CH2]CC(C)c1ccccc1 + [c]1ncsn1", "bond_dissociation_enthalpy_kcal_per_mol": 108.3}
{"bond": "C-H", "radicals_formed": "CC(CCc1n[c]sn1)c1ccccc1 + hydrogen atom, [H]", "bond_dissociation_enthalpy_kcal_per_mol": 112.1}
{"bond": "C-H", "radicals_formed": "CC(CCc1ncsn1)c1[c]cccc1 + hydrogen atom, [H]", "bond_dissociation_enthalpy_kcal_per_mol": 112.3}
{"bond": "C-H", "radicals_formed": "CC(CCc1ncsn1)c1c[c]ccc1 + hydrogen atom, [H]", "bond_dissociation_enthalpy_kcal_per_mol": 112.3}
{"bond": "C-H", "radicals_formed": "CC(CCc1ncsn1)c1cc[c]cc1 + hydrogen atom, [H]", "bond_dissociation_enthalpy_kcal_per_mol": 112.8}